Computed bonds broken and formed (gas phase, 298.15 K, bond dissociation enthalpies in kJ/mol, from a machine-learned potential, ±2 kJ/mol)

O=C(O)C1CSC(F)S1 + methane, C -> fluoromethane, CF + O=C(O)C1CSCS1: ΔH 33.6 kJ/mol
  broken: F-C in O=C(O)C1CSC(F)S1 424.0, C-H in methane, C 438.0
  formed: F-C in fluoromethane, CF 461.5, C-H in O=C(O)C1CSCS1 366.9

COCN(C=O)CC1CC1 + water, O -> methyl hydroperoxide, COO + CN(C=O)CC1CC1: ΔH 269.0 kJ/mol
  broken: O-C in COCN(C=O)CC1CC1 346.7, O-H in water, O 496.4
  formed: O-O in methyl hydroperoxide, COO 184.3, C-H in CN(C=O)CC1CC1 389.8

NCC1COO1 + ammonia, N -> NCN + C1COO1: ΔH 51.5 kJ/mol
  broken: C-C in NCC1COO1 345.9, N-H in ammonia, N 448.6
  formed: C-N in NCN 342.5, C-H in C1COO1 400.5

NCN1C=CCC1 + methane, C -> methylamine, CN + CN1C=CCC1: ΔH 36.0 kJ/mol
  broken: N-C in NCN1C=CCC1 332.2, C-H in methane, C 438.0
  formed: N-C in methylamine, CN 352.4, C-H in CN1C=CCC1 381.8